Enthalpies of homolysis, computed (isolated molecules, 298.15 K, some bonds left out, ±0.02 eV):

CC(=O)C=C(O)CN

bond,radicals formed,enthalpy of homolysis (eV)
C-O,CC(=O)C=[C]CN + [OH],5.168
C-H,CC(=O)[C]=C(O)CN + [H],5.033
C-C,C[C]=O + [CH]=C(O)CN,4.698
N-H,CC(=O)C=C(O)C[NH] + [H],4.339
C-H,[CH2]C(=O)C=C(O)CN + [H],4.163
O-H,CC(=O)C=C([O])CN + [H],4.091
C-C,[CH3] + NCC(O)=C[C]=O,3.853
C-H,CC(=O)C=C(O)[CH]N + [H],3.262
C-N,[CH2]C(O)=CC(C)=O + [NH2],3.214

CC(=O)C=C(O)F

bond,radicals formed,enthalpy of homolysis (eV)
C-O,CC(=O)C=[C]F + [OH],5.619
C-C,C[C]=O + [CH]=C(O)F,4.970
C-C,[CH3] + O=[C]C=C(O)F,3.964
O-H,CC(=O)C=C([O])F + [H],3.786